Effects of one substituent, calculated (gas phase, 298.15 K, ±0.02 eV)

Bond dissociation enthalpy:

substituent	molecule	product	bond dissociation enthalpy (eV)
2-thienyl	N#CC(N)Cc1cccs1	N#CC(N)[CH]c1cccs1 + [H]	3.863
4-cyanophenyl	N#Cc1ccc(CC(N)C#N)cc1	N#Cc1ccc([CH]C(N)C#N)cc1 + [H]	3.950
methylthio	CSCC(N)C#N	CS[CH]C(N)C#N + [H]	4.103
cyano	N#CCC(N)C#N	N#C[CH]C(N)C#N + [H]	4.155
chloro	N#CC(N)CCl	N#CC(N)[CH]Cl + [H]	4.325
methyl	CCC(N)C#N	C[CH]C(N)C#N + [H]	4.348
allyl	C=CCCC(N)C#N	C=CC[CH]C(N)C#N + [H]	4.374
trifluoromethyl	N#CC(N)CC(F)(F)F	N#CC(N)[CH]C(F)(F)F + [H]	4.490

substituent	molecule	product	bond dissociation enthalpy (eV)
cyclopropyl	CC(CC#N)CC1CC1	[CH2]C(CC#N)CC1CC1 + [H]	4.417
chloro	CC(CCl)CC#N	[CH2]C(CCl)CC#N + [H]	4.437
amino	CC(CN)CC#N	[CH2]C(CN)CC#N + [H]	4.438
ethyl	CCCC(C)CC#N	[CH2]C(CC#N)CCC + [H]	4.440
methyl	CCC(C)CC#N	[CH2]C(CC)CC#N + [H]	4.442
phenyl	CC(CC#N)Cc1ccccc1	[CH2]C(CC#N)Cc1ccccc1 + [H]	4.443
formyl	CC(CC#N)CC=O	[CH2]C(CC#N)CC=O + [H]	4.447
methoxycarbonyl	COC(=O)CC(C)CC#N	[CH2]C(CC#N)CC(=O)OC + [H]	4.453

Proton affinity:

substituent	molecule	product	proton affinity (eV)
carboxy	O=CCNC(=O)OCC(=O)O	O=CCNC(=O)[OH+]CC(=O)O	7.873
methyl	CCOC(=O)NCC=O	CC[OH+]C(=O)NCC=O	8.284
methylthio	CSCOC(=O)NCC=O	CSC[OH+]C(=O)NCC=O	8.294
vinyl	C=CCOC(=O)NCC=O	C=CC[OH+]C(=O)NCC=O	8.317
isopropyl	CC(C)COC(=O)NCC=O	CC(C)C[OH+]C(=O)NCC=O	8.324
ethyl	CCCOC(=O)NCC=O	CCC[OH+]C(=O)NCC=O	8.327
tert-butyl	CC(C)(C)COC(=O)NCC=O	CC(C)(C)C[OH+]C(=O)NCC=O	8.334
phenyl	O=CCNC(=O)OCc1ccccc1	O=CCNC(=O)[OH+]Cc1ccccc1	8.416